**Calculated bond lengths and angles (isolated molecules, atoms numbered as in the SMILES, hydrogens last)**

CC(=O)NCOC(=O)n1nccn1:

bond,length (Å)
C1-C2,1.506
C2=O3,1.213
C2-N4,1.376
N4-C5,1.414
C5-O6,1.453
O6-C7,1.321
C7=O8,1.197
C7-N9,1.416
N9:N10,1.338
N10:C11,1.320
C11:C12,1.411
C12:N13,1.320
N13:N9,1.339

angle,value (degrees)
C1-C2-O3,123.1
C1-C2-N4,114.7
O3-C2-N4,122.1
C2-N4-C5,121.4
N4-C5-O6,112.8
C5-O6-C7,112.9
O6-C7-O8,127.2
O6-C7-N9,110.3
O8-C7-N9,122.4
C7-N9-N10,120.6
C7-N9-N13,123.6
N10-N9-N13,115.8
N9-N10-C11,103.2
N10-C11-C12,109.0

CC(=O)CCO/C=C/c1ccc(C(F)(F)F)cc1:

bond,length (Å)
C1-C2,1.505
C2=O3,1.212
C2-C4,1.511
C4-C5,1.509
C5-O6,1.422
O6-C7,1.349
C7=C8,1.340
C8-C9,1.466
C9:C10,1.399
C10:C11,1.388
C11:C12,1.389
C12-C13,1.497
C13-F14,1.338
C13-F15,1.338
C13-F16,1.343
C12:C17,1.392
C17:C18,1.386
C18:C9,1.401

angle,value (degrees)
C1-C2-O3,122.2
C1-C2-C4,116.4
O3-C2-C4,121.4
C2-C4-C5,112.2
C4-C5-O6,106.9
C5-O6-C7,116.2
O6-C7-C8,127.3
C7-C8-C9,123.3
C8-C9-C10,118.9
C8-C9-C18,123.0
C10-C9-C18,118.0
C9-C10-C11,121.3
C10-C11-C12,119.7
C11-C12-C13,120.1

C[C@H]1CCC[C@H]([N+](=O)[O-])C1:

bond,length (Å)
C1-C2,1.526
C2-C3,1.531
C3-C4,1.526
C4-C5,1.526
C5-C6,1.520
C6-N7,1.503
N7=O8,1.222
N7-O9,1.222
C6-C10,1.522
C10-C2,1.532

angle,value (degrees)
C1-C2-C3,112.2
C1-C2-C10,112.2
C3-C2-C10,109.9
C2-C3-C4,112.4
C3-C4-C5,110.8
C4-C5-C6,109.6
C5-C6-N7,109.4
C5-C6-C10,111.7
N7-C6-C10,108.8
C6-N7-O8,117.4
C6-N7-O9,117.6
O8-N7-O9,125.0
C6-C10-C2,111.2

CC/C(=N/C)C1CC1:

bond,length (Å)
C1-C2,1.528
C2-C3,1.506
C3=N4,1.277
N4-C5,1.456
C3-C6,1.488
C6-C7,1.508
C7-C8,1.493
C8-C6,1.517

angle,value (degrees)
C1-C2-C3,111.2
C2-C3-N4,117.1
C2-C3-C6,118.8
N4-C3-C6,124.1
C3-N4-C5,118.7
C3-C6-C7,122.5
C3-C6-C8,118.8
C7-C6-C8,59.2
C6-C7-C8,60.7
C7-C8-C6,60.1

CC/C(=N\C)C1CC1:

bond,length (Å)
C1-C2,1.530
C2-C3,1.509
C3=N4,1.274
N4-C5,1.455
C3-C6,1.489
C6-C7,1.508
C7-C8,1.491
C8-C6,1.512

angle,value (degrees)
C1-C2-C3,110.8
C2-C3-N4,126.2
C2-C3-C6,115.3
N4-C3-C6,118.4
C3-N4-C5,119.1
C3-C6-C7,118.8
C3-C6-C8,118.5
C7-C6-C8,59.2
C6-C7-C8,60.6
C7-C8-C6,60.3

O=C(O)[C@H](CCl)CB(O)O:

bond,length (Å)
O1=C2,1.210
C2-O3,1.338
C2-C4,1.508
C4-C5,1.516
C5-Cl6,1.786
C4-C7,1.540
C7-B8,1.588
B8-O9,1.363
B8-O10,1.355

angle,value (degrees)
O1-C2-O3,122.2
O1-C2-C4,124.0
O3-C2-C4,113.6
C2-C4-C5,112.8
C2-C4-C7,109.1
C5-C4-C7,110.5
C4-C5-Cl6,111.3
C4-C7-B8,117.1
C7-B8-O9,115.7
C7-B8-O10,125.7
O9-B8-O10,118.6